Vibrations, computed (isolated molecules, harmonic)

C#Cc1conc1C(=O)N[C@@]12CC[C@H](C(=O)OC)CC[C@]1(SC)C2, C17H20N2O4S:

Frequencies (harmonic, cm-1): 15, 21, 26, 44, 64, 84, 86, 106, 112, 127, 146, 155, 156, 167, 174, 190, 209, 224, 236, 253, 283, 322, 329, 350, 361, 385, 418, 443, 448, 451, 485, 499, 525, 528, 542, 562, 606, 608, 632, 635, 648, 660, 666, 737, 749, 778, 796, 832, 840, 852, 871, 883, 905, 927, 933, 947, 958, 963, 977, 978, 991, 1015, 1040, 1061, 1064, 1076, 1084, 1142, 1153, 1163, 1184, 1185, 1208, 1217, 1223, 1233, 1245, 1264, 1281, 1292, 1304, 1345, 1352, 1359, 1380, 1391, 1393, 1403, 1424, 1444, 1473, 1478, 1480, 1481, 1483, 1485, 1490, 1496, 1497, 1505, 1509, 1570, 1617, 1751, 1780, 2189, 3027, 3034, 3039, 3045, 3059, 3063, 3063, 3076, 3105, 3111, 3119, 3125, 3129, 3140, 3144, 3176, 3224, 3283, 3465, 3601
Zero-point energy: 220.4 kcal/mol
Entropy at 298.15 K (vibrations below 60 cm^-1 counted as 60): 676.6 J/(mol K)
Rotational constants (GHz): 0.395, 0.126, 0.116

COC(=O)/C=C/C(=O)CC(C)(C)C, C10H16O3:

Frequencies (harmonic, cm-1): 22, 38, 66, 85, 119, 138, 156, 166, 217, 227, 228, 261, 270, 284, 316, 334, 341, 394, 400, 435, 515, 533, 669, 716, 759, 777, 873, 892, 927, 947, 956, 958, 965, 975, 1013, 1040, 1054, 1065, 1095, 1186, 1187, 1205, 1229, 1252, 1296, 1314, 1321, 1336, 1394, 1401, 1402, 1427, 1445, 1478, 1486, 1494, 1496, 1499, 1507, 1511, 1517, 1531, 1691, 1758, 1781, 3000, 3022, 3027, 3031, 3035, 3068, 3094, 3096, 3098, 3106, 3137, 3139, 3150, 3182, 3184, 3209
Zero-point energy: 154.3 kcal/mol
Entropy at 298.15 K (vibrations below 60 cm^-1 counted as 60): 513.7 J/(mol K)
Rotational constants (GHz): 2.481, 0.258, 0.247

O=C(O)CC(=O)OBr, C3H3BrO4:

Frequencies (harmonic, cm-1): 34, 49, 89, 193, 203, 292, 395, 513, 576, 589, 655, 703, 786, 903, 921, 975, 1145, 1168, 1262, 1317, 1408, 1457, 1826, 1842, 3092, 3151, 3770
Zero-point energy: 41.9 kcal/mol
Entropy at 298.15 K (vibrations below 60 cm^-1 counted as 60): 392.3 J/(mol K)
Rotational constants (GHz): 4.076, 0.591, 0.567

C=C(CO/C=C\[Si](C)(C)C)c1ccc(C#N)cc1, C15H19NOSi:

Frequencies (harmonic, cm-1): 16, 29, 33, 55, 72, 79, 96, 127, 147, 154, 164, 167, 172, 179, 209, 217, 226, 230, 246, 322, 354, 405, 411, 434, 457, 484, 544, 555, 584, 618, 646, 655, 672, 677, 694, 704, 710, 732, 746, 762, 777, 792, 808, 851, 863, 864, 865, 876, 938, 952, 955, 974, 977, 990, 1039, 1046, 1122, 1132, 1140, 1201, 1221, 1226, 1281, 1284, 1292, 1300, 1309, 1333, 1352, 1384, 1406, 1434, 1455, 1456, 1460, 1462, 1467, 1471, 1478, 1503, 1548, 1601, 1654, 1658, 1687, 2280, 3026, 3026, 3028, 3036, 3106, 3106, 3108, 3110, 3110, 3118, 3122, 3124, 3147, 3161, 3194, 3196, 3211, 3213, 3238
Zero-point energy: 187.7 kcal/mol
Entropy at 298.15 K (vibrations below 60 cm^-1 counted as 60): 619.1 J/(mol K)
Rotational constants (GHz): 0.453, 0.278, 0.201

C[C@@H](CBr)C1CC1, C6H11Br:

Frequencies (harmonic, cm-1): 72, 104, 146, 193, 234, 291, 326, 443, 458, 669, 772, 821, 833, 860, 909, 947, 973, 1005, 1051, 1071, 1078, 1139, 1150, 1189, 1203, 1224, 1236, 1260, 1313, 1369, 1414, 1426, 1474, 1480, 1505, 1508, 1519, 3030, 3035, 3088, 3108, 3130, 3140, 3142, 3147, 3159, 3228, 3240
Zero-point energy: 98.8 kcal/mol
Entropy at 298.15 K (vibrations below 60 cm^-1 counted as 60): 382.5 J/(mol K)
Rotational constants (GHz): 4.352, 0.725, 0.658